Geometry, calculated (gas phase, Å, at the energy minimum):

20
C9H10S
H 0.448 0.783 2.195
H -4.147 1.260 1.234
H -4.013 -0.508 1.447
C -1.349 0.659 1.197
C 0.617 0.131 -1.167
H -4.755 0.163 -0.016
C 2.781 -0.801 -1.695
H 4.060 -1.182 -0.011
H 1.294 -0.287 -3.154
H 2.426 -0.376 1.646
C 2.177 -0.363 0.593
C 3.097 -0.817 -0.340
H -0.325 0.529 -1.513
C 1.542 -0.320 -2.102
H -1.867 0.994 2.087
H 3.496 -1.150 -2.426
S -2.409 0.326 -0.149
C -3.980 0.310 0.732
C 0.915 0.105 0.200
C -0.010 0.546 1.242
SMILES: CS/C=C\c1ccccc1

24
C11H11NS
H 0.245 -0.953 0.178
H 1.027 3.097 -2.531
C -1.387 -0.017 2.181
H 0.658 -2.944 -0.816
C 0.301 -0.135 -1.809
H -0.485 -3.758 -1.895
H -1.082 -2.574 -0.723
N -1.129 -2.625 2.247
H 0.472 0.971 -3.646
H 1.175 3.214 -0.063
C -0.112 0.693 2.557
H -1.690 0.251 1.169
S -0.064 -1.607 -2.695
C -0.259 -2.823 -1.388
H -2.189 0.274 2.859
H 1.587 1.788 2.091
C -1.256 -1.475 2.235
C 0.928 2.281 -0.550
H 0.077 0.803 3.616
C 0.843 2.213 -1.937
C 0.379 -0.064 -0.420
C 0.754 1.225 1.687
C 0.529 1.019 -2.567
C 0.676 1.145 0.218
SMILES: CSc1cccc(/C=C\CC#N)c1

28
C12H14OS
H -2.272 -1.721 1.656
H 2.372 -1.537 2.185
S -2.475 1.127 -3.188
C -1.092 -0.708 0.182
C -3.496 -0.939 0.071
H -0.308 2.143 -2.862
H 3.353 -1.584 0.698
C 1.401 -0.734 0.464
O 4.152 0.799 0.900
H -0.203 0.386 -1.437
H 0.040 -1.436 1.876
C -2.328 0.239 -1.678
C 2.787 1.034 2.841
H -0.187 0.577 -3.714
C -2.288 -1.173 0.724
C 0.160 -0.978 0.899
C 2.635 -1.000 1.273
C 3.293 0.329 1.612
H 1.568 -0.291 -0.512
H -4.459 -0.061 -1.632
C -1.125 0.006 -1.024
H 3.186 2.042 2.886
H 3.099 0.477 3.726
H -4.419 -1.307 0.496
H 1.697 1.054 2.839
C -3.522 -0.241 -1.123
H -0.802 2.008 -4.557
C -0.767 1.491 -3.602
SMILES: CSc1cccc(/C=C/CC(C)=O)c1

28
C12H14OS
H -1.809 2.477 0.188
H 1.002 -4.217 0.145
H 1.322 1.261 -4.208
H -1.218 0.805 4.557
H 1.376 -2.508 -0.150
H -0.381 1.378 -3.796
H -0.116 -0.817 0.018
O 0.798 -1.012 -2.209
H -1.501 2.301 2.608
H -0.374 -1.492 4.245
C -0.790 0.856 1.189
C -0.490 -0.835 3.394
H -0.521 2.733 -1.720
H -0.292 -3.093 -0.304
C 1.037 1.211 -1.374
C -0.965 0.455 3.566
C 0.638 -3.198 0.249
C -0.328 -0.456 1.014
C -0.974 1.796 0.071
S 0.385 -2.963 2.011
H 1.774 1.922 -1.756
C -0.176 -1.301 2.113
H 0.250 -0.131 -4.503
C -0.217 1.960 -1.023
H 1.452 0.703 -0.507
C 0.468 0.695 -3.834
C -1.125 1.296 2.471
C 0.773 0.175 -2.455
SMILES: CSc1cccc(/C=C\CC(C)=O)c1